## Geometry, computed (isolated molecules, Å, at the energy minimum)

17
C7H7FN2
C -0.218 -1.086 -0.542
H 2.628 0.469 2.909
H -0.529 2.229 0.088
H 0.299 -1.957 -0.166
C -1.724 -0.050 -2.074
N 2.292 -0.485 2.829
C -0.682 1.272 -0.394
C -1.545 1.184 -1.481
H -2.071 2.045 -1.861
C -0.012 0.147 0.086
C -1.075 -1.190 -1.625
N 1.538 -0.711 1.698
C 0.883 0.284 1.235
H -1.249 -2.133 -2.122
H 0.964 1.275 1.689
F -2.556 -0.152 -3.123
H 3.057 -1.140 2.853
SMILES: N/N=C/c1ccc(F)cc1

14
C5H6N2O
C 1.052 0.202 1.030
N -1.049 1.505 -0.760
H 1.120 1.237 1.309
H -2.639 1.273 -1.972
N -1.955 1.966 -1.689
H 1.616 -3.041 0.911
H -2.402 2.794 -1.333
H -1.276 -0.432 -1.485
C 0.214 -0.311 0.086
O 0.391 -1.660 -0.019
C -0.782 0.254 -0.795
C 1.357 -1.999 0.874
H 2.557 -0.885 2.301
C 1.797 -0.904 1.541
SMILES: N/N=C/c1ccco1

14
C5H6N2S
H 1.263 -0.919 1.661
H -0.095 -0.473 -4.021
C 0.434 -0.245 1.503
S -1.353 1.180 0.347
C 0.487 -0.389 -1.013
H 1.030 -1.362 -3.174
C -0.030 0.084 0.254
H -1.979 1.799 2.619
N -0.030 -0.014 -2.121
C -1.283 1.198 2.059
C -0.287 0.397 2.543
H 1.341 -1.071 -0.976
N 0.580 -0.459 -3.274
H -0.077 0.274 3.594
SMILES: N/N=C/c1cccs1

14
C5H6N2S
C 0.054 -1.545 0.517
C 1.336 0.594 0.587
N -0.846 -2.377 0.136
H 0.827 -1.973 1.145
C 0.039 2.292 -0.287
C 0.209 -0.123 0.250
H 2.197 0.130 1.045
C 1.242 1.970 0.280
H -1.577 -1.256 -1.376
N -1.876 -1.900 -0.650
S -0.978 0.929 -0.439
H -0.306 3.258 -0.613
H -2.343 -2.691 -1.064
H 2.022 2.690 0.469
SMILES: N/N=C\c1cccs1

8
C3H3NO
C -0.333 -0.040 -0.272
N 0.638 -0.797 -0.624
H -1.254 -0.012 -0.845
H -0.082 2.111 2.715
C -0.198 0.775 0.886
O 0.296 -1.500 -1.775
H 1.082 -2.025 -1.943
C -0.148 1.488 1.858
SMILES: C#C/C=N/O

11
C4H5NO
H -1.946 -1.827 -2.339
H -0.634 1.546 0.886
H 0.116 0.568 -1.438
C -0.282 0.518 0.776
H 3.294 0.341 1.818
O -1.314 -1.108 -2.281
N -1.273 -0.852 -0.905
C 1.117 0.450 1.198
H -0.901 -0.114 1.410
C -0.453 0.085 -0.648
C 2.276 0.394 1.522
SMILES: C#CC/C=N/O